Computed geometry (isolated molecules, Å, at the energy minimum)

22
C7H11NO2S
H -0.314 -1.800 -2.087
H 2.379 1.828 0.575
N 0.564 0.570 -1.737
C 0.119 -1.747 -1.091
C 1.620 2.562 0.838
H -2.961 -1.057 0.357
H 1.660 3.436 0.192
C -0.568 -1.902 1.362
H 0.721 -2.634 -0.898
C -2.191 -1.189 -0.389
S 0.003 1.786 0.676
H -0.220 2.469 -1.662
H 0.298 -1.307 1.658
H -0.283 -2.950 1.459
C 1.038 -0.550 -1.016
C -0.967 -1.598 -0.050
H -2.450 -0.982 -1.418
C 0.149 1.593 -1.128
O -1.020 2.837 0.863
H -1.383 -1.696 2.053
H 1.708 2.861 1.880
O 2.098 -0.530 -0.437

Structure: C=C(C)CC(=O)/N=C\[S@@](C)=O

17
C5H9F2N
H 0.148 -1.741 0.303
H -1.301 0.242 1.166
C -0.656 0.822 0.496
C -1.417 -0.452 -1.434
C 0.721 1.038 1.126
N -0.336 0.054 -0.710
H 1.978 -0.750 1.420
H -1.166 1.745 0.235
H 2.421 0.229 0.029
H 0.658 1.064 2.211
H 1.141 1.984 0.794
C 1.581 -0.141 0.612
F -2.202 0.560 -1.867
F -2.248 -1.258 -0.682
H -1.086 -1.046 -2.283
C 0.635 -0.949 -0.277
H 1.127 -1.401 -1.137

Structure: FC(F)N1CCCC1

29
C11H16N2
H 3.792 1.233 1.268
H -0.833 0.744 1.696
H -3.565 1.305 -1.491
C -0.598 0.354 0.716
C 1.903 0.183 1.293
C 1.501 0.731 2.659
H 0.161 -0.988 -2.674
H -4.411 -1.549 -2.351
H 1.872 -1.889 1.951
H 3.446 -1.097 2.103
H 2.469 2.132 0.515
H 0.805 0.066 3.171
C -2.485 -0.444 -2.281
H 2.854 -1.599 0.510
C -1.368 -0.270 -1.332
C -3.637 0.529 -2.238
C -3.832 -0.867 -1.748
C 0.711 0.027 0.366
H -2.201 -0.826 -3.251
C -0.056 -0.598 -1.687
H 1.042 1.717 2.578
H 3.204 0.768 -0.337
C 2.560 -1.189 1.474
H 2.389 0.829 3.282
C 2.905 1.140 0.641
N -1.631 0.209 -0.116
N 0.969 -0.455 -0.858
H -4.081 0.811 -3.180
H -3.888 -1.009 -0.679

Structure: CC(C)(C)c1cnc(C2CC2)cn1

33
C10H17FN2O3
O 1.220 2.284 -0.303
H -1.844 -2.528 1.193
H 3.010 -1.066 -0.873
H 3.337 1.258 -1.613
C -3.851 -2.198 0.492
C 1.058 1.937 2.059
H 1.753 -0.623 1.298
C 2.020 0.166 0.601
H 1.416 2.642 -2.281
N 1.171 3.281 2.044
C -1.844 -2.672 -0.954
H -4.355 -1.708 -0.340
O -2.088 -0.661 0.384
H -4.184 -1.739 1.420
H -1.229 1.545 0.400
C -2.353 -2.074 0.340
C -0.451 0.791 0.508
C 2.373 0.772 -1.777
H 1.275 3.757 2.920
N -0.724 -0.451 0.513
H 0.305 1.310 -1.899
H -2.067 -3.738 -0.988
O 1.004 1.262 3.067
H -2.325 -2.188 -1.804
C 2.169 -0.375 -0.818
H 1.292 3.762 1.173
H 2.965 0.600 0.936
C 0.967 1.270 0.676
H 1.269 -0.915 -1.111
H -0.767 -2.543 -1.039
H -4.136 -3.249 0.499
F 2.360 0.308 -3.087
C 1.255 1.784 -1.633

Structure: CC(C)O/N=C/[C@@]1(C(N)=O)CC[C@@H](F)CO1